Calculated bond strengths (isolated molecules, 298.15 K, ±0.5 kcal/mol):

CC(=O)CC(S)=NO:

bond: radicals formed | bond dissociation enthalpy (kcal/mol)
N-O: CC(=O)CC(=[N])S + hydroxyl radical, [OH] | 63.7
C-C: acetyl radical, C[C]=O + [CH2]C(S)=NO | 72.0
C-H: CC(=O)[CH]C(S)=NO + hydrogen atom, [H] | 84.1
C-S: CC(=O)C[C]=NO + sulfanyl radical, [SH] | 84.5
S-H: CC(=O)CC([S])=NO + hydrogen atom, [H] | 84.6
C-C: methyl radical, [CH3] + O=[C]CC(S)=NO | 85.9
O-H: CC(=O)CC(S)=N[O] + hydrogen atom, [H] | 88.0
C-C: [CH2]C(C)=O + ON=[C]S | 91.6
C-H: [CH2]C(=O)CC(S)=NO + hydrogen atom, [H] | 96.2

CC(=O)CCC=NO:

N-O: CC(=O)CCC=[N] + hydroxyl radical, [OH] | 61.8
C-C: [CH2]C(C)=O + [CH2]C=NO | 70.5
O-H: CC(=O)CCC=N[O] + hydrogen atom, [H] | 84.1
C-C: acetyl radical, C[C]=O + [CH2]CC=NO | 84.8
C-C: methyl radical, [CH3] + O=[C]CCC=NO | 85.4
C-H: CC(=O)C[CH]C=NO + hydrogen atom, [H] | 85.8
C-H: CC(=O)[CH]CC=NO + hydrogen atom, [H] | 93.2
C-H: [CH2]C(=O)CCC=NO + hydrogen atom, [H] | 96.7
C-C: [CH2]CC(C)=O + [CH]=NO | 97.7
C-H: CC(=O)CC[C]=NO + hydrogen atom, [H] | 104.5

CC(=O)NC(C)=NO:

N-O: CC(=[N])NC(C)=O + hydroxyl radical, [OH] | 66.3
C-N: acetyl radical, C[C]=O + CC([NH])=NO | 82.2
C-C: methyl radical, [CH3] + CC(=NO)N[C]=O | 87.9
O-H: CC(=O)NC(C)=N[O] + hydrogen atom, [H] | 90.0
C-H: [CH2]C(=NO)NC(C)=O + hydrogen atom, [H] | 91.5
C-H: [CH2]C(=O)NC(C)=NO + hydrogen atom, [H] | 98.1
N-H: CC(=O)[N]C(C)=NO + hydrogen atom, [H] | 99.1
C-C: CC(=O)N[C]=NO + methyl radical, [CH3] | 102.4
C-N: CC([NH])=O + C[C]=NO | 107.1

CC(=O)NCC=NO:

N-O: CC(=O)NCC=[N] + hydroxyl radical, [OH] | 62.6
C-H: CC(=O)N[CH]C=NO + hydrogen atom, [H] | 78.0
C-N: CC([NH])=O + [CH2]C=NO | 81.1
O-H: CC(=O)NCC=N[O] + hydrogen atom, [H] | 84.7
C-C: methyl radical, [CH3] + O=[C]NCC=NO | 89.0
C-C: [CH2]NC(C)=O + [CH]=NO | 90.6
C-N: acetyl radical, C[C]=O + [NH]CC=NO | 96.8
C-H: [CH2]C(=O)NCC=NO + hydrogen atom, [H] | 98.5
C-H: CC(=O)NC[C]=NO + hydrogen atom, [H] | 106.0
N-H: CC(=O)[N]CC=NO + hydrogen atom, [H] | 108.4

CC(=O)OC(C)=NO:

N-O: CC(=[N])OC(C)=O + hydroxyl radical, [OH] | 64.5
C-O: acetyl radical, C[C]=O + CC([O])=NO | 65.2
O-H: CC(=O)OC(C)=N[O] + hydrogen atom, [H] | 87.9
C-H: [CH2]C(=NO)OC(C)=O + hydrogen atom, [H] | 90.5
C-O: CC([O])=O + C[C]=NO | 94.2
C-C: methyl radical, [CH3] + CC(=NO)O[C]=O | 94.5
C-H: [CH2]C(=O)OC(C)=NO + hydrogen atom, [H] | 98.8
C-C: CC(=O)O[C]=NO + methyl radical, [CH3] | 103.8

CC(C#N)=NO:

N-O: CC(=[N])C#N + hydroxyl radical, [OH] | 65.1
O-H: CC(C#N)=N[O] + hydrogen atom, [H] | 85.2
C-H: [CH2]C(C#N)=NO + hydrogen atom, [H] | 89.2
C-C: methyl radical, [CH3] + N#C[C]=NO | 98.0
C-C: C[C]=NO + [C]#N | 121.8